Effects of one substituent, computed (isolated molecules, 298.15 K, ±2 kJ/mol):

Bond dissociation enthalpy:

substituent	molecule	product	bond dissociation enthalpy (kJ/mol)
hydroxy	OC1CS1	OC1[CH]S1 + [H]	409
4-methoxyphenyl	COc1ccc(C2CS2)cc1	COc1ccc(C2[CH]S2)cc1 + [H]	412
4-chlorophenyl	Clc1ccc(C2CS2)cc1	Clc1ccc(C2[CH]S2)cc1 + [H]	413
bromo	BrC1CS1	BrC1[CH]S1 + [H]	415
ethynyl	C#CC1CS1	C#CC1[CH]S1 + [H]	423
vinyl	C=CC1CS1	C=CC1[CH]S1 + [H]	423
cyclobutyl	C1CC(C2CS2)C1	[CH]1SC1C1CCC1 + [H]	423
formyl	O=CC1CS1	O=CC1[CH]S1 + [H]	424
H	C1CS1	[CH]1CS1 + [H]	425
carboxymethyl	O=C(O)CC1CS1	O=C(O)CC1[CH]S1 + [H]	425
cyanomethyl	N#CCC1CS1	N#CCC1[CH]S1 + [H]	426
carbamoyl	NC(=O)C1CS1	NC(=O)C1[CH]S1 + [H]	426

Condensation of the acid with methylamine with CN:

substituent	molecule	product	reaction enthalpy (kJ/mol)
hydroxy	O=C(O)N(O)S	CNC(=O)N(O)S + O	-39
4-nitrophenyl	O=C(O)N(S)c1ccc([N+](=O)[O-])cc1	CNC(=O)N(S)c1ccc([N+](=O)[O-])cc1 + O	-38
propargyl	C#CCN(S)C(=O)O	C#CCN(S)C(=O)NC + O	-37
tert-butyl	CC(C)(C)N(S)C(=O)O	CNC(=O)N(S)C(C)(C)C + O	-36
acetyl	CC(=O)N(S)C(=O)O	CNC(=O)N(S)C(C)=O + O	-36
H	O=C(O)NS	CNC(=O)NS + O	-35

Deprotonation enthalpy:

substituent	molecule	product	deprotonation enthalpy (kJ/mol)
methylsulfonyl	C#CCC(=O)Nc1cccc(S(C)(=O)=O)c1	C#CCC(=O)[N-]c1cccc(S(C)(=O)=O)c1	1410
carbamoyl	C#CCC(=O)Nc1cccc(C(N)=O)c1	C#CCC(=O)[N-]c1cccc(C(N)=O)c1	1422
acetyl	C#CCC(=O)Nc1cccc(C(C)=O)c1	C#CCC(=O)[N-]c1cccc(C(C)=O)c1	1425
bromo	C#CCC(=O)Nc1cccc(Br)c1	C#CCC(=O)[N-]c1cccc(Br)c1	1427
carboxy	C#CCC(=O)Nc1cccc(C(=O)O)c1	C#CCC(=O)[N-]c1cccc(C(=O)O)c1	1429
acetamido	C#CCC(=O)Nc1cccc(NC(C)=O)c1	C#CCC(=O)[N-]c1cccc(NC(C)=O)c1	1434
methylthio	C#CCC(=O)Nc1cccc(SC)c1	C#CCC(=O)[N-]c1cccc(SC)c1	1439
aminomethyl	C#CCC(=O)Nc1cccc(CN)c1	C#CCC(=O)[N-]c1cccc(CN)c1	1443
vinyl	C#CCC(=O)Nc1cccc(C=C)c1	C#CCC(=O)[N-]c1cccc(C=C)c1	1444
H	C#CCC(=O)Nc1ccccc1	C#CCC(=O)[N-]c1ccccc1	1451
cyclopropyl	C#CCC(=O)Nc1cccc(C2CC2)c1	C#CCC(=O)[N-]c1cccc(C2CC2)c1	1451
amino	C#CCC(=O)Nc1cccc(N)c1	C#CCC(=O)[N-]c1cccc(N)c1	1455